Bond lengths and angles (calculated, gas phase, atoms numbered as in the SMILES, hydrogens last)

CN[C@@H](C)c1nc(C(=O)O[C@H]2CCCO[C@H]2CN)no1:

bond: length (Å)
C1-N2: 1.457
N2-C3: 1.446
C3-C4: 1.524
C3-C5: 1.504
C5:N6: 1.295
N6:C7: 1.371
C7-C8: 1.491
C8=O9: 1.203
C8-O10: 1.328
O10-C11: 1.448
C11-C12: 1.518
C12-C13: 1.524
C13-C14: 1.517
C14-O15: 1.419
O15-C16: 1.412
C16-C17: 1.524
C17-N18: 1.451
C7:N19: 1.306
N19:O20: 1.394
O20:C5: 1.341
C16-C11: 1.526
C1-H21: 1.096
C1-H22: 1.090
C1-H23: 1.087
N2-H24: 1.013
C3-H25: 1.092
C4-H26: 1.090
C4-H27: 1.089
C4-H28: 1.087
C11-H29: 1.088
C12-H30: 1.090
C12-H31: 1.093
C13-H32: 1.091
C13-H33: 1.090
C14-H34: 1.087
C14-H35: 1.099
C16-H36: 1.103
C17-H37: 1.090
C17-H38: 1.090
N18-H39: 1.010
N18-H40: 1.011

angle: value (degrees)
C1-N2-C3: 113.5
N2-C3-C4: 110.3
N2-C3-C5: 112.6
C4-C3-C5: 109.1
C3-C5-N6: 127.7
C3-C5-O20: 118.8
N6-C5-O20: 113.4
C5-N6-C7: 101.8
N6-C7-C8: 122.3
N6-C7-N19: 115.3
C8-C7-N19: 122.4
C7-C8-O9: 122.6
C7-C8-O10: 110.7
O9-C8-O10: 126.7

CN[C@@](CC(=O)O)(C(N)=O)/C(=N/O)c1nncs1:

bond: length (Å)
C1-N2: 1.469
N2-C3: 1.476
C3-C4: 1.541
C4-C5: 1.527
C5=O6: 1.206
C5-O7: 1.327
C3-C8: 1.547
C8-N9: 1.349
C8=O10: 1.217
C3-C11: 1.535
C11=N12: 1.280
N12-O13: 1.390
C11-C14: 1.466
C14:N15: 1.310
N15:N16: 1.357
N16:C17: 1.304
C17:S18: 1.707
S18:C14: 1.724
C1-H19: 1.088
C1-H20: 1.086
C1-H21: 1.089
N2-H22: 1.015
C4-H23: 1.085
C4-H24: 1.094
O7-H25: 0.996
N9-H26: 1.006
N9-H27: 1.005
O13-H28: 0.960
C17-H29: 1.078

angle: value (degrees)
C1-N2-C3: 117.7
N2-C3-C4: 106.7
N2-C3-C8: 109.0
N2-C3-C11: 111.4
C4-C3-C8: 115.0
C4-C3-C11: 108.5
C8-C3-C11: 106.3
C3-C4-C5: 115.8
C4-C5-O6: 121.3
C4-C5-O7: 116.3
O6-C5-O7: 122.4
C3-C8-N9: 118.0
C3-C8-O10: 118.7
N9-C8-O10: 123.1

CN[C@@](CC(C)C)(NC#Cc1cnoc1N)n1nnnc1Cl:

bond: length (Å)
C1-N2: 1.458
N2-C3: 1.439
C3-C4: 1.531
C4-C5: 1.529
C5-C6: 1.525
C5-C7: 1.526
C3-N8: 1.466
N8-C9: 1.342
C9#C10: 1.213
C10-C11: 1.412
C11:C12: 1.424
C12:N13: 1.303
N13:O14: 1.421
O14:C15: 1.329
C15-N16: 1.358
C3-N17: 1.479
N17:N18: 1.349
N18:N19: 1.289
N19:N20: 1.354
N20:C21: 1.312
C21-Cl22: 1.685
C15:C11: 1.373
C21:N17: 1.345
C1-H23: 1.093
C1-H24: 1.089
C1-H25: 1.087
N2-H26: 1.011
C4-H27: 1.089
C4-H28: 1.094
C5-H29: 1.094
C6-H30: 1.090
C6-H31: 1.087
C6-H32: 1.092
C7-H33: 1.089
C7-H34: 1.092
C7-H35: 1.090
N8-H36: 1.009
C12-H37: 1.078
N16-H38: 1.005
N16-H39: 1.006

angle: value (degrees)
C1-N2-C3: 115.4
N2-C3-C4: 108.7
N2-C3-N8: 115.8
N2-C3-N17: 106.5
C4-C3-N8: 109.8
C4-C3-N17: 111.7
N8-C3-N17: 104.3
C3-C4-C5: 117.8
C4-C5-C6: 114.1
C4-C5-C7: 108.0
C6-C5-C7: 110.2
C3-N8-C9: 116.7
N8-C9-C10: 176.2
C9-C10-C11: 175.2